Molecules heated until they break, 1.5 ps at each temperature, calculated

| SMILES | first breaks at (K) | bonds broken | pieces |
| --- | --- | --- | --- |
| CC(C)(C)c1c(C#CCl)sc(C#N)c1C=CF | 4000 | 2 C–C and 2 C–H | C11H5ClFNS and 2 CH3 |
| C=Cc1ccc([Si](CSC(=O)O)(OBC(F)(F)C(F)(F)F)C23CC(CC=O)(C2)C3)cc1 | 4000 | 3 C–C, C–H, C–O, C–S and 2 C–Si | C8H7, C4H2BF5OSi, C5H7O, CH2S, CO and 2 other small pieces |
| C=CNC=CCC=CNC=C | 4000 | 2 C–H, C–N and N–H | C7H9N, C2H4N and H |
| SC12CC3CC(S)(C1)CC(S)(C3)C2 | 4000 | 4 C–C, 3 C–H and C–S | C6H9S2, C4H5S and H2 |
| O=C(O)CNB1NBN(NOONO)B(C(F)(F)C(F)(F)F)N1 | 1000 | O–O | C4H8B3F5N5O3 and H2NO2 |
| C=Cc1ccc2c(c1)C1c3ccc(C=C)cc3C2(C=C)c2cc(C=C)ccc21 | none up to 4000 | none | C28H22 |
| O=C(O)C12CC(C(=O)O)(C1)C2 | none up to 4000 | none | C7H8O4 |
| [N-]=[N+]=NSSc1cc2ccc3c(SSN=[N+]=[N-])cc(SSN=[N+]=[N-])c4ccc(c1)c2c34 | 1800 | N=N | C16H7N7S6 and N2 |
| B(Oc1ccccc1)C1CCCC(BOc2ccccc2)C1 | 4000 | B–C, 3 C–C and C–O | C8H9BO, C8H8, C2H4 (ethylene) and BHO |
| Nc1c(OC(=O)NNF)c(C23CC4CC(CC(C4)C2)C3)c(F)c2c(N=NC3CCCCC3)c(C(F)(F)C(=O)OC(=O)[N+](=O)[O-])cc(C(F)(F)F)c12 | 2500 | C–C, 2 C–N, 2 C–O, F–N and 2 N–H | C28H29F6N3O, CO2, NO2, 2 CO (carbon monoxide), N2 and 2 other small pieces |
| ClSSc1c(SSCl)c(SSCl)c(SSCl)c(SSCl)c1SSCl | 2500 | S–S | C6Cl5S11 and SCl |
| COC(F)(F)C12CC3CC(CC(F)(C3)C1)C2 | none up to 4000 | none | C12H17F3O |